# Enthalpies of isomers, computed (isolated molecules, 298.15 K, machine-learned potential, ±0.011 eV)

## C9H14O2

isomer	relative enthalpy (eV)
C=C/C=C(\CC)C(=O)COC	0.000
C=C/C=C(/CC)C(=O)COC	0.154

## C17H25N

isomer	relative enthalpy (eV)
CNc1ccccc1C[C@@]12CCCC[C@@H]1CCC2	0.000
CNc1ccccc1C[C@@]12CCCC[C@H]1CCC2	0.115

## C12H16N2

isomer	relative enthalpy (eV)
C(=N\c1ccccc1)/[C@@H]1CCCCN1	0.000
C(=N/c1ccccc1)/[C@@H]1CCCCN1	0.108

## C13H15ClN6O4

isomer	relative enthalpy (eV)
COC(=O)n1cnc(NC(=O)[C@@]2(NC(C)=O)C[C@H](C#N)C[C@@H]2Cl)n1	0.000
COC(=O)n1cnc(NC(=O)[C@@]2(NC(C)=O)C[C@H](C#N)C[C@H]2Cl)n1	0.102
COC(=O)n1cnc(NC(=O)[C@@]2(NC(C)=O)C[C@@H](C#N)C[C@@H]2Cl)n1	0.104
COC(=O)n1cnc(NC(=O)[C@@]2(NC(C)=O)C[C@@H](C#N)C[C@H]2Cl)n1	0.159